# Geometry and vibrations, computed (gas phase, Å, at the energy minimum)

## CC(=O)SC[C@](C)(NC(=O)n1nccn1)[C@@]1(CCO)CO1, C12H18N4O4S

Harmonic vibrations (cm^-1): 29, 46, 47, 56, 63, 71, 84, 92, 110, 120, 145, 161, 172, 199, 212, 223, 231, 250, 301, 309, 333, 346, 373, 394, 404, 441, 457, 474, 500, 511, 534, 552, 623, 643, 658, 668, 669, 702, 776, 793, 845, 849, 851, 876, 888, 897, 904, 937, 943, 973, 981, 986, 1006, 1027, 1031, 1064, 1087, 1098, 1120, 1126, 1148, 1153, 1165, 1190, 1195, 1211, 1237, 1258, 1276, 1289, 1297, 1311, 1326, 1336, 1360, 1384, 1395, 1405, 1428, 1450, 1454, 1474, 1480, 1484, 1494, 1499, 1513, 1514, 1532, 1543, 1570, 1741, 1822, 3034, 3053, 3060, 3062, 3078, 3079, 3119, 3124, 3135, 3145, 3146, 3152, 3160, 3218, 3269, 3286, 3487, 3790
Zero-point energy: 195.3 kcal/mol
Entropy at 298.15 K (vibrations below 60 cm^-1 counted as 60): 642.2 J/(mol K)
Rotational constants (GHz): 0.475, 0.181, 0.171

39
CC(=O)SC[C@](C)(NC(=O)n1nccn1)[C@@]1(CCO)CO1 C12H18N4O4S
H -1.4318 -5.5363 1.2513
H -2.8938 -4.5905 0.9416
H -0.5401 -0.5892 -2.9955
O -2.9724 0.2291 -0.1069
C -1.0773 -3.4516 1.1915
C 4.3873 2.7479 -1.3966
H 3.9147 3.8421 0.5163
C 1.6254 0.6346 -1.6154
O -0.2288 -3.0377 1.9451
H -2.7426 2.2201 0.6192
H -2.1473 -0.8240 -2.2696
H -2.0458 0.6991 2.1945
H 0.6158 -1.8520 -1.2800
H -2.4149 1.9853 -1.1706
N 3.7073 1.8001 -2.0282
C -2.4376 1.5556 -0.1787
H 0.3961 -1.5304 0.4480
C -0.6260 -0.1367 -0.9030
C -1.2386 0.2329 1.6290
H 5.3210 3.1103 -1.7854
C -1.5837 0.4156 0.1637
N 2.5717 2.3923 -0.1783
S -1.4026 -2.7725 -0.4150
H 0.1639 0.7906 3.1486
H -1.5558 0.8010 -2.6248
C -0.0958 -1.5309 -0.5239
H 1.0638 2.4430 1.5185
C 3.6813 3.1175 -0.2428
O 0.1398 2.1909 1.6152
H 0.9246 0.2720 1.6461
C -1.9671 -4.6232 1.5096
H -1.2332 -0.8260 1.8877
C -1.2637 -0.1907 -2.2881
N 2.6354 1.6229 -1.2699
C 0.0866 0.8362 2.0609
O 1.8662 -0.1952 -2.4525
N 0.5064 0.8049 -0.8989
H -2.1730 -4.6300 2.5764
H 0.4644 1.5731 -0.2392

## O=CC[C@H](Cc1ccncc1)c1ccc(F)cc1, C15H14FNO

Harmonic vibrations (cm^-1): 23, 32, 38, 63, 69, 92, 148, 156, 189, 205, 240, 293, 351, 380, 385, 419, 424, 429, 516, 526, 547, 596, 643, 671, 678, 709, 738, 760, 788, 820, 830, 844, 853, 854, 889, 921, 951, 956, 975, 978, 982, 1004, 1008, 1034, 1083, 1092, 1097, 1113, 1122, 1172, 1179, 1218, 1238, 1240, 1249, 1267, 1270, 1294, 1321, 1333, 1345, 1361, 1375, 1403, 1419, 1446, 1449, 1455, 1492, 1531, 1553, 1611, 1643, 1649, 1659, 1777, 2932, 3020, 3039, 3053, 3064, 3104, 3169, 3170, 3176, 3182, 3186, 3189, 3213, 3216
Zero-point energy: 160.4 kcal/mol
Entropy at 298.15 K (vibrations below 60 cm^-1 counted as 60): 532.6 J/(mol K)
Rotational constants (GHz): 0.463, 0.345, 0.220

32
O=CC[C@H](Cc1ccncc1)c1ccc(F)cc1 C15H14FNO
C 3.1679 -0.5479 -1.6141
C -2.7384 -2.5972 0.2493
C 1.7391 -0.7646 0.2787
H 1.3011 3.9445 0.4990
H 0.2892 2.1987 -0.9338
H -0.8328 2.7104 3.7780
H -2.5658 0.1282 0.2037
F 4.3959 -0.3761 -2.1303
C -1.5420 0.2863 -0.1345
N 0.2895 3.4152 2.2069
C -0.7545 -1.0292 0.0342
H -1.5701 0.5486 -1.1945
H -0.8989 -3.0908 -0.6324
C -0.6042 2.5704 2.7293
H -0.6540 -1.2117 1.1061
C 0.5757 3.2556 0.9128
H -1.9441 0.9078 2.4901
C 0.8273 -0.8563 -1.9350
O -3.0478 -2.1041 1.3073
C 0.0044 2.2774 0.1072
C 3.0170 -0.5868 -0.2417
H 1.6028 -0.7838 1.3519
C 2.0947 -0.6800 -2.4770
H 3.8800 -0.4757 0.3973
H -1.8684 -1.9952 -1.5784
C 0.6301 -0.9026 -0.5535
H -0.0167 -0.9519 -2.6061
C -1.2283 1.5613 2.0078
H -3.3483 -3.4093 -0.1848
C -0.9259 1.4015 0.6576
H 2.2566 -0.6425 -3.5440
C -1.5313 -2.2001 -0.5570

## COC(=O)c1cccc2snc(CNc3n[nH]c(CN)c3N)c12, C14H16N6O2S

Harmonic vibrations (cm^-1): 28, 37, 52, 60, 78, 94, 102, 129, 143, 163, 177, 192, 197, 201, 224, 235, 255, 268, 287, 306, 317, 332, 343, 348, 378, 397, 422, 488, 494, 518, 559, 579, 592, 596, 608, 656, 670, 691, 728, 747, 752, 768, 774, 778, 813, 821, 844, 863, 868, 897, 927, 991, 992, 1003, 1008, 1026, 1067, 1072, 1108, 1125, 1151, 1169, 1184, 1185, 1186, 1217, 1232, 1238, 1244, 1263, 1278, 1326, 1341, 1350, 1352, 1371, 1418, 1425, 1444, 1475, 1490, 1492, 1499, 1504, 1506, 1513, 1527, 1545, 1584, 1609, 1629, 1646, 1658, 1680, 1765, 3001, 3046, 3057, 3066, 3109, 3154, 3184, 3190, 3201, 3210, 3489, 3504, 3553, 3594, 3603, 3683
Zero-point energy: 192.0 kcal/mol
Entropy at 298.15 K (vibrations below 60 cm^-1 counted as 60): 632.4 J/(mol K)
Rotational constants (GHz): 0.542, 0.143, 0.127

39
COC(=O)c1cccc2snc(CNc3n[nH]c(CN)c3N)c12 C14H16N6O2S
N 4.3409 -0.7310 3.5398
C -2.6536 1.2321 -3.3705
H 0.7835 -0.8897 -2.0532
C -2.3865 0.2386 -1.1789
C 0.7576 0.1958 -2.1346
C -0.4527 0.6345 -2.9008
H 3.7593 -1.6239 1.1769
H 0.2109 -1.8928 1.0291
H 0.8327 1.6908 3.0622
H -4.6389 1.9014 -3.9103
C -0.4888 -2.4572 0.4200
O -1.0798 -1.6128 -0.5815
N 2.4122 -0.7522 -0.0959
H 0.6032 1.7324 -0.7367
N 0.6693 0.7254 -0.7873
N -0.2846 1.1282 -4.1011
C 2.9048 -0.4460 3.5239
H 2.3978 -1.2978 3.9810
C -4.0188 1.4508 -3.1488
H 0.0275 -3.2355 -0.1299
N 2.9372 -1.0528 1.1160
H 2.6184 0.4413 4.0979
C 1.5056 0.5490 1.5395
C -1.8140 0.6426 -2.4080
H 4.8595 0.0886 3.2507
O -1.7587 -0.2546 1.0729
N 0.6608 1.5390 2.0797
H 4.6442 -0.9607 4.4761
C -1.6815 -0.5208 -0.1038
S -1.7196 1.6416 -4.7545
C -3.7255 0.4943 -0.9482
H 1.6498 0.5111 -2.6791
H -0.3109 1.2746 1.9582
H -1.2694 -2.8780 1.0492
C 1.5362 0.2063 0.1651
C -4.5387 1.0929 -1.9244
H -4.1488 0.2067 0.0037
H -5.5842 1.2638 -1.7116
C 2.4437 -0.2762 2.1171

## O=C(CONc1ccccc1)c1cncnc1, C12H11N3O2

Harmonic vibrations (cm^-1): 20, 29, 31, 70, 91, 145, 150, 171, 239, 294, 312, 364, 396, 411, 420, 451, 476, 504, 578, 613, 625, 635, 703, 733, 734, 750, 800, 834, 841, 896, 916, 933, 980, 987, 998, 1003, 1013, 1019, 1027, 1042, 1048, 1066, 1107, 1136, 1164, 1171, 1193, 1200, 1218, 1272, 1279, 1301, 1337, 1354, 1373, 1404, 1443, 1446, 1456, 1468, 1505, 1534, 1602, 1631, 1643, 1655, 1760, 3023, 3088, 3174, 3176, 3186, 3196, 3197, 3199, 3210, 3225, 3498
Zero-point energy: 136.1 kcal/mol
Entropy at 298.15 K (vibrations below 60 cm^-1 counted as 60): 503.4 J/(mol K)
Rotational constants (GHz): 1.789, 0.167, 0.159

28
O=C(CONc1ccccc1)c1cncnc1 C12H11N3O2
C -2.4973 -0.8972 -2.3357
C -1.4042 0.8459 -4.1947
H 4.1984 -0.8445 5.2946
O -0.7775 -0.0517 2.1857
H -2.9228 -1.5745 -1.6065
C -2.9578 -0.8975 -3.6440
H 1.4058 0.1788 0.0116
C -2.4144 -0.0251 -4.5824
C -1.4756 -0.0259 -1.9561
N 2.1648 -0.8860 4.9787
O -0.4186 1.1114 -0.2142
C 1.2096 -0.6144 4.0949
H -2.7781 -0.0222 -5.5994
H -3.7493 -1.5767 -3.9279
C 2.8275 0.1306 2.5378
C 0.7180 0.8350 0.5536
H -1.7119 -0.3333 0.0242
H 0.1859 -0.8103 4.3843
H -0.9786 1.5330 -4.9127
N -0.9724 -0.1315 -0.6403
C 1.4868 -0.0914 2.8316
H -0.1495 1.5333 -2.5859
C -0.9281 0.8506 -2.8875
N 3.8036 -0.1353 3.4073
H 3.1423 0.5301 1.5818
C 0.3700 0.2021 1.8909
H 1.2088 1.7947 0.7288
C 3.4146 -0.6284 4.5816

## O=C1N[C@H](c2ccc([N+](=O)[O-])cc2)[C@@H]1CCO, C11H12N2O4

Harmonic vibrations (cm^-1): 28, 36, 49, 58, 70, 124, 170, 188, 202, 246, 261, 290, 315, 372, 418, 458, 467, 488, 496, 527, 569, 598, 636, 663, 700, 707, 763, 781, 792, 843, 856, 866, 886, 911, 935, 985, 988, 1002, 1018, 1034, 1074, 1113, 1122, 1134, 1146, 1172, 1196, 1198, 1227, 1241, 1253, 1301, 1316, 1339, 1344, 1381, 1385, 1390, 1395, 1403, 1454, 1460, 1483, 1517, 1536, 1587, 1652, 1656, 1836, 2992, 3034, 3061, 3073, 3095, 3099, 3181, 3198, 3235, 3235, 3614, 3710
Zero-point energy: 142.4 kcal/mol
Entropy at 298.15 K (vibrations below 60 cm^-1 counted as 60): 519.4 J/(mol K)
Rotational constants (GHz): 1.019, 0.218, 0.208

29
O=C1N[C@H](c2ccc([N+](=O)[O-])cc2)[C@@H]1CCO C11H12N2O4
C -0.4852 -0.6532 1.4655
H -0.5591 -1.4803 -3.1465
H 0.6665 0.7021 2.7842
C -2.1179 0.3553 -0.1266
H 2.7153 2.0269 2.2607
C -0.9789 -0.9760 -2.2908
N 0.3190 -1.8479 1.7135
H 0.3610 -1.8344 -0.8587
H 0.0719 -2.8215 1.7854
H 0.7396 1.9600 0.6547
H -3.4717 1.2147 -1.5750
O -2.0443 -0.4970 -4.7316
O 3.7987 0.6601 1.1356
H 3.5958 -0.0789 1.7242
O -3.5567 0.8292 -3.9259
C -0.4743 -1.1656 -1.0111
C 1.4122 1.1113 0.8055
C -1.0362 -0.5017 0.0785
H 3.0756 2.4471 0.5885
H -1.2843 -0.5200 2.1955
H -2.5651 0.8645 0.7170
C -2.6336 0.5597 -1.3980
C 2.7798 1.6279 1.2413
O 2.5403 -1.5623 2.4376
C -2.0504 -0.1141 -2.4596
N -2.5920 0.0880 -3.8095
C 0.7955 0.1825 1.8334
H 1.5230 0.6074 -0.1556
C 1.4555 -1.1840 2.0681

## COC(=O)N(O)[C@](O)(Oc1ncsn1)[P@@](C)C[N+](=O)[O-], C7H11N4O7PS

Harmonic vibrations (cm^-1): 28, 31, 45, 50, 59, 70, 100, 113, 115, 146, 155, 168, 184, 192, 204, 226, 251, 266, 289, 332, 349, 354, 385, 408, 448, 481, 509, 518, 577, 594, 614, 623, 660, 673, 714, 725, 729, 769, 782, 789, 804, 847, 855, 864, 877, 890, 907, 918, 936, 951, 1019, 1032, 1151, 1163, 1188, 1200, 1220, 1233, 1255, 1258, 1325, 1332, 1380, 1408, 1438, 1448, 1452, 1466, 1480, 1483, 1499, 1505, 1509, 1520, 1604, 1752, 3047, 3071, 3096, 3138, 3152, 3158, 3179, 3188, 3235, 3547, 3647
Zero-point energy: 134.9 kcal/mol
Entropy at 298.15 K (vibrations below 60 cm^-1 counted as 60): 624.6 J/(mol K)
Rotational constants (GHz): 0.397, 0.240, 0.201

31
COC(=O)N(O)[C@](O)(Oc1ncsn1)[P@@](C)C[N+](=O)[O-] C7H11N4O7PS
H -3.0894 -0.7290 -1.7124
H 0.9819 -4.2494 -2.1554
H 3.4920 -0.1810 3.5410
O 1.4556 2.3999 -1.7179
O 2.0887 0.0762 2.1254
S 1.5899 -3.7326 0.1845
C 0.7954 0.2049 1.8965
O -1.1930 -1.3235 0.3022
O 0.3190 3.5270 -3.1699
P -0.9965 0.4363 -1.7481
N 0.5043 0.3694 0.5505
C 2.4132 -0.0887 3.5135
H 2.0834 0.7747 4.0839
H -0.8449 2.5985 -0.5516
C -0.8477 0.0694 0.1015
H -3.3197 0.9102 -1.0716
N 0.3959 2.7826 -2.2130
C -0.2543 -2.2398 -0.0079
O -1.7619 0.7882 0.8156
C -2.8206 0.3188 -1.8351
O -0.0655 0.2520 2.7538
C 0.7359 -3.6554 -1.2894
N 0.6246 -2.6091 0.8924
H 1.7302 0.7676 -0.8036
H 1.9368 -0.9854 3.8995
C -0.8661 2.2940 -1.5953
N -0.2500 -2.7996 -1.2514
H -3.1316 0.6398 -2.8283
O 1.4982 -0.0512 -0.3357
H -1.5286 0.6528 1.7541
H -1.6750 2.7827 -2.1280